# Conformers of NC(=O)CCP(=O)(O)O, calculated (gas phase, atoms numbered as in the SMILES, hydrogens last, ±0.1 kcal/mol)

conformer: shape | relative energy (kcal/mol)
- 1: H10-N1-C2-O3 -7°; N1-C2-C4-C5 166°; C2-C4-C5-P6 71°; C4-C5-P6-O7 41°; C5-P6-O8-H16 44°; hydrogen bond O8-H···O3 1.75 Å | 0.00
- 2: H10-N1-C2-O3 178°; N1-C2-C4-C5 -152°; C2-C4-C5-P6 -74°; C4-C5-P6-O7 -159°; C5-P6-O8-H16 -33°; hydrogen bond O8-H···O3 1.69 Å | 1.07
- 3: H10-N1-C2-O3 3°; N1-C2-C4-C5 101°; C2-C4-C5-P6 56°; C4-C5-P6-O7 148°; C5-P6-O8-H16 -159°; hydrogen bond O9-H···O3 1.75 Å | 3.09
- 4: H10-N1-C2-O3 -165°; N1-C2-C4-C5 77°; C2-C4-C5-P6 -65°; C4-C5-P6-O7 -36°; C5-P6-O8-H16 171°; hydrogen bond N1-H···O7 2.26 Å | 3.15
- 5: H10-N1-C2-O3 -177°; N1-C2-C4-C5 54°; C2-C4-C5-P6 -91°; C4-C5-P6-O7 54°; C5-P6-O8-H16 -131°; hydrogen bond N1-H···O7 1.93 Å | 3.24